## Isomers, computed (gas phase, 298.15 K, machine-learned potential, ±0.2 kcal/mol)

### C9H14O2

isomer: ΔH relative to the lowest isomer listed (kcal/mol)
CC(=O)[C@H]1CC[C@H](C=O)CC1: 0.0
CC(=O)[C@H]1CC[C@@H](C=O)CC1: 0.3

### C8H8N2O4

Cc1cc(O)c([N+](=O)[O-])c(/C=N/O)c1: 0.0
Cc1cc(O)c([N+](=O)[O-])c(/C=N\O)c1: 1.8